**Calculated enthalpies of isomers (isolated molecules, 298.15 K)**

C11H16N5OP (±1.2 kJ/mol):

isomer,ΔH relative to the lowest isomer listed (kJ/mol)
C#Cc1cc(/C(=N/OP(C)C)N(C)C)nnc1N,2
C#Cc1cc(/C(=N\OP(C)C)N(C)C)nnc1N,0

C7H16NOP (±0.8 kJ/mol):

isomer,ΔH relative to the lowest isomer listed (kJ/mol)
CO/C=C\N(C)CP(C)C,4
CO/C=C/N(C)CP(C)C,0

C10H17OP (±2 kJ/mol):

isomer,ΔH relative to the lowest isomer listed (kJ/mol)
C=CO[C@H](/C=C/C1CC1)P(C)C,162
C#C[C@H]1CCC[C@@H](P(C)C)[C@@H]1O,69
CC(=O)C/C=C\[C@H]1C[C@@H]1P(C)C,52
CP(C)[C@H]1CC[C@H](C2CC2)C1=O,0

C8H9N3 (±0.9 kJ/mol):

isomer,ΔH relative to the lowest isomer listed (kJ/mol)
N/N=C\C=C/c1ccncc1,18
N/N=C/C=C\c1ccncc1,11
N/N=C\C=C\c1ccncc1,10
N/N=C/C=C/c1ccncc1,0

C13H26FNO2P2 (±1.2 kJ/mol):

isomer,ΔH relative to the lowest isomer listed (kJ/mol)
COC[C@H]1CC[C@H](P(C)C)[C@](C(N)=O)(P(C)C)[C@@H]1F,18
COC[C@H]1CC[C@H](P(C)C)[C@@](C(N)=O)(P(C)C)[C@@H]1F,4
COC[C@H]1CC[C@H](P(C)C)[C@](C(N)=O)(P(C)C)[C@H]1F,1
COC[C@H]1CC[C@H](P(C)C)[C@@](C(N)=O)(P(C)C)[C@H]1F,0

C18H29NO4S (±4 kJ/mol):

isomer,ΔH relative to the lowest isomer listed (kJ/mol)
O=S(=O)(N[C@H]1CCC[C@H](OCC2CC2)C1)[C@]12CCO[C@]13C[C@@H]3CC2,112
CS(=O)(=O)[C@H]1COC[C@H]1/N=C/[C@H]1CC[C@@H]2CCC[C@@H]3COC[C@]23C1,0

C4H6F2OS (±0.8 kJ/mol):

isomer,ΔH relative to the lowest isomer listed (kJ/mol)
O[C@H](/C=C\S)C(F)F,2
O[C@H](/C=C/S)C(F)F,0

C7H16FN3O (±0.9 kJ/mol):

isomer,ΔH relative to the lowest isomer listed (kJ/mol)
NN[C@H]1[C@@H](CCO)C[C@H](N)[C@H]1F,20
NN[C@H]1[C@H](CCO)C[C@@H](N)[C@@H]1F,5
NN[C@H]1[C@H](CCO)C[C@H](N)[C@@H]1F,4
NN[C@H]1[C@H](CCO)C[C@H](N)[C@H]1F,0